Calculated effects of one substituent (gas phase, 298.15 K, ±0.02 eV)

Bond dissociation enthalpy

substituent,molecule,product,bond dissociation enthalpy (eV)
methyl,CC(CO)CCC#N,CC([CH]O)CCC#N + [H],4.159
dihydroxyboryl,N#CCCC(CO)B(O)O,N#CCCC([CH]O)B(O)O + [H],4.118
isopropenyl,C=C(C)C(CO)CCC#N,C=C(C)C([CH]O)CCC#N + [H],4.089
4-aminophenyl,N#CCCC(CO)c1ccc(N)cc1,N#CCCC([CH]O)c1ccc(N)cc1 + [H],4.096
methoxy,COC(CO)CCC#N,COC([CH]O)CCC#N + [H],4.073
H,N#CCCCCO,N#CCCC[CH]O + [H],4.117

substituent,molecule,product,bond dissociation enthalpy (eV)
vinyl,C=CCC(=O)CC1CC1,C=CC[C]=O + [CH2]C1CC1,3.497
fluoro,O=C(CF)CC1CC1,O=[C]CF + [CH2]C1CC1,3.574
acetyl,CC(=O)CC(=O)CC1CC1,CC(=O)C[C]=O + [CH2]C1CC1,3.560
H,CC(=O)CC1CC1,C[C]=O + [CH2]C1CC1,3.481
phenyl,O=C(Cc1ccccc1)CC1CC1,O=[C]Cc1ccccc1 + [CH2]C1CC1,3.545
bromo,O=C(CBr)CC1CC1,O=[C]CBr + [CH2]C1CC1,3.492
methylsulfonyl,CS(=O)(=O)CC(=O)CC1CC1,CS(=O)(=O)C[C]=O + [CH2]C1CC1,3.688
mercapto,O=C(CS)CC1CC1,O=[C]CS + [CH2]C1CC1,3.531
hydroxy,O=C(CO)CC1CC1,O=[C]CO + [CH2]C1CC1,3.624
isopropyl,CC(C)CC(=O)CC1CC1,CC(C)C[C]=O + [CH2]C1CC1,3.491
cyano,N#CCC(=O)CC1CC1,N#CC[C]=O + [CH2]C1CC1,3.636
propynyl,CC#CCC(=O)CC1CC1,CC#CC[C]=O + [CH2]C1CC1,3.550

Hydration of the carbonyl group with O

substituent,molecule,product,reaction enthalpy (eV)
methylsulfonyl,CS(=O)(=O)CC(=O)CCO,CS(=O)(=O)CC(O)(O)CCO,-0.350
trifluoromethyl,O=C(CCO)CC(F)(F)F,OCCC(O)(O)CC(F)(F)F,-0.302
carboxy,O=C(O)CC(=O)CCO,O=C(O)CC(O)(O)CCO,-0.399
4-fluorophenyl,O=C(CCO)Cc1ccc(F)cc1,OCCC(O)(O)Cc1ccc(F)cc1,-0.304
dimethylamino,CN(C)CC(=O)CCO,CN(C)CC(O)(O)CCO,-0.335
methoxymethyl,COCCC(=O)CCO,COCCC(O)(O)CCO,-0.328
methylsulfinyl,CS(=O)CC(=O)CCO,CS(=O)CC(O)(O)CCO,-0.292
aminomethyl,NCCC(=O)CCO,NCCC(O)(O)CCO,-0.245
vinyl,C=CCC(=O)CCO,C=CCC(O)(O)CCO,-0.279
4-(trifluoromethyl)phenyl,O=C(CCO)Cc1ccc(C(F)(F)F)cc1,OCCC(O)(O)Cc1ccc(C(F)(F)F)cc1,-0.321
2-thienyl,O=C(CCO)Cc1cccs1,OCCC(O)(O)Cc1cccs1,-0.300
bromo,O=C(CBr)CCO,OCCC(O)(O)CBr,-0.353